## Calculated conformers of C=C[C@@H](CO)OC/C=C\C (gas phase, atoms numbered as in the SMILES, hydrogens last, ±0.1 kcal/mol)

conformer	shape	energy above the lowest (kcal/mol)
1	C1-C2-C3-C4 118°; C2-C3-C4-O5 179°; C3-C4-O5-H17 -50°; C2-C3-O6-C7 73°; C3-O6-C7-C8 177°; hydrogen bond O5-H···O6 2.25 Å	0.00
2	C1-C2-C3-C4 125°; C2-C3-C4-O5 63°; C3-C4-O5-H17 52°; C2-C3-O6-C7 67°; C3-O6-C7-C8 173°	0.72
3	C1-C2-C3-C4 105°; C2-C3-C4-O5 178°; C3-C4-O5-H17 -51°; C2-C3-O6-C7 94°; C3-O6-C7-C8 -70°	1.35
4	C1-C2-C3-C4 113°; C2-C3-C4-O5 179°; C3-C4-O5-H17 -48°; C2-C3-O6-C7 68°; C3-O6-C7-C8 -87°; hydrogen bond O5-H···O6 2.22 Å	1.59
5	C1-C2-C3-C4 103°; C2-C3-C4-O5 -64°; C3-C4-O5-H17 57°; C2-C3-O6-C7 71°; C3-O6-C7-C8 179°	1.71